Isomers, computed (gas phase, 298.15 K)

C7H9FO3S (±2 kJ/mol):

{"isomer": "C=C/C=C(\\C(=O)CF)S(C)(=O)=O", "relative_enthalpy_kj_per_mol": 48}
{"isomer": "CCc1cc(S(C)(=O)=O)oc1F", "relative_enthalpy_kj_per_mol": 0}

C5H9NO2S (±0.8 kJ/mol):

{"isomer": "C[S@@](=O)[C@@H]1C[C@H]1C(N)=O", "relative_enthalpy_kj_per_mol": 0}
{"isomer": "C[S@@](=O)[C@@H]1C[C@@H]1C(N)=O", "relative_enthalpy_kj_per_mol": 13}
{"isomer": "C[S@@](=O)[C@H]1C[C@H]1C(N)=O", "relative_enthalpy_kj_per_mol": 9}
{"isomer": "C[S@@](=O)[C@H]1C[C@@H]1C(N)=O", "relative_enthalpy_kj_per_mol": 0}

C10H15NO (±0.9 kJ/mol):

{"isomer": "CC#C[C@@H]1CC[C@@H](N(C)C)C1=O", "relative_enthalpy_kj_per_mol": 1}
{"isomer": "CC#C[C@@H]1CC[C@H](N(C)C)C1=O", "relative_enthalpy_kj_per_mol": 0}

C5H5F3O2S (±0.9 kJ/mol):

{"isomer": "O=C1O[C@@H](C(F)(F)F)C[C@H]1S", "relative_enthalpy_kj_per_mol": 3}
{"isomer": "O=C1O[C@@H](C(F)(F)F)C[C@@H]1S", "relative_enthalpy_kj_per_mol": 0}